Electron affinities of radicals (computed, isolated molecules, 298.15 K, ±0.5 kcal/mol)

radical: anion; electron affinity (kcal/mol)
[NH]Cc1nc(Cl)no1: [NH-]Cc1nc(Cl)no1; 38.5
NCc1nccnc1[O]: NCc1nccnc1[O-]; 70.8
[NH]Cc1ncnn1CN: [NH-]Cc1ncnn1CN; 41.4
[NH]Cc1ncon1: [NH-]Cc1ncon1; 27.9
[NH]Cc1nncs1: [NH-]Cc1nncs1; 36.5